Calculated reaction thermochemistry (isolated molecules, 298.15 K, from a machine-learned potential, ±0.02 eV)

reaction: type; reaction enthalpy (eV); Gibbs energy of reaction (eV)
- C#CCSCCl + hydrogen peroxide, OO -> C#CCS(=O)CCl + water, O: oxidation of the sulfur atom with hydrogen peroxide; -2.141; -2.077
- C#CCSCN + chlorine, ClCl -> C#CC(Cl)SCN + hydrogen chloride, Cl: chlorination of a saturated carbon; -1.085; -1.060
- C#CCSCOC + methane, C -> acetylene, C#C + CCSCOC: exchange of groups with methane; 0.255; 0.249
- C#CCSCS + chlorine, ClCl -> C#CCSC(S)Cl + hydrogen chloride, Cl: chlorination of a saturated carbon; -1.135; -1.111
- C=C(C)CSCC(C)C + 1,3-butadiene, C=CC=C -> CC(C)CSCC1(C)CC=CCC1: Diels-Alder reaction with 1,3-butadiene; -1.581; -0.917
- C=C(C)CSCC(F)F + water, O -> CC(C)(O)CSCC(F)F: addition of water to the C=C bond; -0.531; -0.023
- C=C(C)CSCCl + bromine, BrBr -> CC(Br)(CBr)CSCCl: addition of bromine to the C=C bond; -1.134; -0.610
- C=CCCSCC + chlorine, ClCl -> C=CCC(Cl)SCC + hydrogen chloride, Cl: chlorination of a saturated carbon; -1.320; -1.288